Calculated tautomeric equilibria (gas phase, 298.15 K, ±1.5 to 4 kJ/mol)

tautomer A	tautomer B	ΔH (A to B) (kJ/mol)	ΔG (A to B) (kJ/mol)
COc1ccc(NC(=N)O)cc1	COc1ccc(NC(N)=O)cc1	-59	-60
COc1ccc(N=C(N)O)cc1	COc1ccc(NC(N)=O)cc1	-49	-50
O=c1ccc(Cc2ccccc2)n[nH]1	Oc1ccc(Cc2ccccc2)nn1	25	26
NC(O)=C1CN([N+](=O)[O-])CCO1	NC(=O)C1CN([N+](=O)[O-])CCO1	-100	-104
N=C(O)C1CN([N+](=O)[O-])CCO1	NC(=O)C1CN([N+](=O)[O-])CCO1	-53	-54
O=c1ncc(Cc2ccccc2)c[nH]1	Oc1ncc(Cc2ccccc2)cn1	-10	-9
C#CN=C(N)C(O)O	C#CNC(N)C(=O)O	-21	-20
C#CNC(=N)C(O)O	C#CNC(N)C(=O)O	-46	-45
C#CNC(N)=C(O)O	C#CNC(N)C(=O)O	-98	-94
N#CCC=C(O)N=Cc1ccc(C(F)(F)F)cc1	N#CCCC(=O)N=Cc1ccc(C(F)(F)F)cc1	-55	-57
CC(O)=NS(=O)(=O)C1OC1(N)N(C#Cc1cnon1)C(O)O	CC(=O)NS(=O)(=O)C1OC1(N)N(C#Cc1cnon1)C(O)O	-19	-19
C=C(O)NS(=O)(=O)C1OC1(N)N(C#Cc1cnon1)C(O)O	CC(=O)NS(=O)(=O)C1OC1(N)N(C#Cc1cnon1)C(O)O	-95	-93
OC(O)=C1CCCC(C(F)(F)F)C1	O=C(O)C1CCCC(C(F)(F)F)C1	-105	-102